# Calculated reaction energies (isolated molecules, 298.15 K, from a machine-learned potential, ±0.9 kcal/mol)

{"reaction": "CNC(=O)C(N)c1ccc(F)c(Cl)c1 + hydrogen chloride (Cl) = CNC(=O)C(N)c1ccc(F)cc1 + chlorine (ClCl)", "reaction_enthalpy_kcal_per_mol": 26.5}
{"reaction": "CNC(=O)C(N)c1ccc(F)cc1[N+](=O)[O-] + water (O) = CNC(=O)C(N)c1ccc(F)cc1 + nitric acid (O[N+](=O)[O-])", "reaction_enthalpy_kcal_per_mol": 27.0}
{"reaction": "CNC(=O)C(N)c1ccc([N+](=O)[O-])cc1Cl + hydrogen chloride (Cl) = CNC(=O)C(N)c1ccc([N+](=O)[O-])cc1 + chlorine (ClCl)", "reaction_enthalpy_kcal_per_mol": 27.7}
{"reaction": "N-methylacetamide (CNC(C)=O) + NCc1ccc([N+](=O)[O-])cc1 = CNC(=O)C(N)c1ccc([N+](=O)[O-])cc1 + methane (C)", "reaction_enthalpy_kcal_per_mol": -6.2}